Computed isomers (gas phase, 298.15 K)

C6H8O2S (±0.8 kJ/mol)

isomer                 relative enthalpy (kJ/mol)
C=CO[C@@H](S)/C=C\C=O  10
C=CO[C@@H](S)/C=C/C=O  0

C10H9N7O2 (±3 kJ/mol)

isomer                                      relative enthalpy (kJ/mol)
O=C(c1nnn[nH]1)[C@@H](/C=N/O)/N=N/c1ccccc1  305
O=C(CCOc1ncn[nH]1)c1cnc2n[nH]nc2c1          22
CCOc1cnnc(C(=O)Nc2c[nH]nc2C#N)n1            20
CC(=O)Nc1cc(OCc2nc[nH]n2)c(C#N)nn1          0

C7H7F3O4 (±3 kJ/mol)

isomer                                    relative enthalpy (kJ/mol)
CC#CCOC(=O)OCOC(F)(F)F                    224
O=C1OC[C@@H]([C@@H]2CO2)[C@@H]1OC(F)(F)F  197
COC(=O)C(=O)CCC(=O)C(F)(F)F               122
O=C(O)CC(=O)/C=C/[C@@H](O)C(F)(F)F        91
COC(=O)CC(=O)C(=O)CC(F)(F)F               88
O=C(O)C/C=C\C(=O)OCC(F)(F)F               48
O=C(O)[C@@H]1CC[C@@H](OC(F)(F)F)C1=O      37
CC(=O)O[C@@H]1C[C@@H](C(F)(F)F)C(=O)O1    0

C11H19N3O2 (±3 kJ/mol)

isomer                                       relative enthalpy (kJ/mol)
O/N=C/[C@@H]1CC[C@@]2(/C=N/O)CCCN[C@@H]2C1   289
O/N=C\[C@@H]1CNC[C@@H]2NCC[C@@H]3CCO[C@]312  211
CCOc1nc(CC[C@@H]2CCCCN2)no1                  116
CC(=O)N[C@@]12CNCO[C@@H]1C[C@H]1NCC[C@H]12   0

C16H18N4O2S2 (±1.4 kJ/mol)

isomer                                             relative enthalpy (kJ/mol)
Nc1ccccc1/C=N\[C@@H]1CC[C@@](S)(C(=O)Nc2cncs2)CO1  40
Nc1ccccc1/C=N/[C@@H]1CC[C@](S)(C(=O)Nc2cncs2)CO1   11
Nc1ccccc1/C=N/[C@@H]1CC[C@@](S)(C(=O)Nc2cncs2)CO1  0

C9H17N3O7S2 (±1.3 kJ/mol)

isomer                                                    relative enthalpy (kJ/mol)
N[C@@]1(S(N)(=O)=O)OO[C@@H](C=O)[C@@H]1O[C@]1(NCS)CCCO1   11
N[C@@]1(S(N)(=O)=O)OO[C@@H](C=O)[C@@H]1O[C@@]1(NCS)CCCO1  11
N[C@@]1(S(N)(=O)=O)OO[C@@H](C=O)[C@H]1O[C@]1(NCS)CCCO1    7
N[C@@]1(S(N)(=O)=O)OO[C@@H](C=O)[C@H]1O[C@@]1(NCS)CCCO1   0